## Reaction thermochemistry (computed, isolated molecules, 298.15 K, machine-learned potential, ±0.03 eV)

reaction: type, ΔH (eV)
CSCNS(=O)(=O)CC(C)C + C → CC + CCCS(=O)(=O)NCSC: exchange of groups with methane, 0.190
CSCNS(=O)(=O)CC(C)C + OO → CC(C)CS(=O)(=O)NCS(C)=O + O: oxidation of the sulfur atom with hydrogen peroxide, -2.259
CSCNS(=O)(=O)CC(C)C + ClCl → CC(C)CS(=O)(=O)NCSCCl + Cl: chlorination of a saturated carbon, -1.167
CSCNS(=O)(=O)CC(C)C + ClCl → CSC(Cl)NS(=O)(=O)CC(C)C + Cl: chlorination of a saturated carbon, -1.177
CSCNS(=O)(=O)CC(F)(F)F + C → CC(F)(F)F + CSCNS(C)(=O)=O: exchange of groups with methane, -0.235
CSCNS(=O)(=O)CC(F)(F)F + ClCl → CSCNS(=O)(=O)C(Cl)C(F)(F)F + Cl: chlorination of a saturated carbon, -0.871
CSCNS(=O)(=O)CC(F)(F)F + OO → CS(=O)CNS(=O)(=O)CC(F)(F)F + O: oxidation of the sulfur atom with hydrogen peroxide, -2.255
CSCNS(=O)(=O)CC(F)(F)F + ClCl → CSC(Cl)NS(=O)(=O)CC(F)(F)F + Cl: chlorination of a saturated carbon, -1.182